# Tautomers, calculated (isolated molecules, 298.15 K, ±3 kJ/mol)

tautomer A,tautomer B,ΔH (A to B) (kJ/mol),ΔG (A to B) (kJ/mol)
CC(C)C(C=O)NC(=O)c1ccccc1,CC(C)C(C=O)N=C(O)c1ccccc1,53.2,54.5
CC(C)C(C=O)NC(=O)c1ccccc1,CC(C)C(=CO)NC(=O)c1ccccc1,53.1,51.8
CC(C)C(C=O)NC(=O)c1ccccc1,CC(C)C(=CO)N=C(O)c1ccccc1,73.0,73.3
COCC(=O)c1cccc([N+](=O)[O-])c1,COC=C(O)c1cccc([N+](=O)[O-])c1,20.3,19.0